**Calculated geometry and vibrations (gas phase, Å, at the energy minimum)**

COc1nnc(N(N)/C=C/C[C@H]2C[C@H]3CCCCN[C@H]3C2)o1, C15H25N5O2:

Frequencies (harmonic, cm-1): 12, 24, 30, 43, 66, 70, 91, 107, 122, 156, 165, 191, 197, 201, 218, 252, 254, 293, 297, 300, 329, 351, 355, 381, 392, 400, 429, 453, 497, 550, 566, 589, 619, 631, 688, 717, 728, 742, 772, 784, 820, 826, 842, 872, 895, 911, 922, 945, 951, 969, 977, 982, 1011, 1015, 1022, 1036, 1042, 1052, 1072, 1085, 1095, 1111, 1114, 1127, 1143, 1167, 1174, 1190, 1192, 1210, 1230, 1233, 1245, 1260, 1267, 1280, 1285, 1298, 1313, 1327, 1338, 1341, 1346, 1350, 1353, 1364, 1370, 1377, 1385, 1388, 1396, 1400, 1406, 1407, 1463, 1480, 1483, 1485, 1490, 1491, 1496, 1498, 1502, 1505, 1511, 1516, 1620, 1689, 1719, 1745, 2936, 2949, 3000, 3004, 3009, 3020, 3024, 3027, 3037, 3039, 3052, 3057, 3064, 3065, 3081, 3083, 3092, 3098, 3148, 3190, 3194, 3211, 3460, 3530, 3545
Zero-point energy: 1073 kJ/mol
Entropy at 298.15 K (vibrations below 60 cm^-1 counted as 60): 638.1 J/(mol K)
Rotational constants (GHz): 0.934, 0.073, 0.070

47
COc1nnc(N(N)/C=C/C[C@H]2C[C@H]3CCCCN[C@H]3C2)o1 C15H25N5O2
C 5.233 -4.465 5.485
O 4.275 -3.574 4.894
C 4.133 -3.756 3.599
N 4.719 -4.571 2.803
N 4.149 -4.320 1.526
C 3.292 -3.374 1.722
N 2.516 -2.759 0.788
N 2.587 -3.275 -0.515
C 1.401 -1.983 1.140
C 0.436 -1.612 0.298
C -0.704 -0.740 0.723
C -0.752 0.588 -0.025
C -0.969 0.464 -1.532
C -1.419 1.860 -1.994
C -2.416 1.789 -3.144
C -2.763 3.150 -3.769
C -2.624 4.342 -2.825
C -3.490 4.284 -1.575
N -3.376 2.994 -0.898
C -2.004 2.544 -0.711
C -1.925 1.476 0.380
O 3.210 -2.950 3.012
H 4.922 -5.495 5.332
H 6.210 -4.312 5.034
H 5.247 -4.215 6.538
H 3.531 -3.120 -0.849
H 2.468 -4.282 -0.462
H 1.400 -1.687 2.179
H 0.488 -1.936 -0.733
H -1.652 -1.260 0.543
H -0.643 -0.555 1.798
H 0.184 1.127 0.157
H -0.091 0.110 -2.071
H -1.777 -0.255 -1.708
H -0.538 2.423 -2.315
H -2.011 1.130 -3.916
H -3.321 1.317 -2.764
H -2.105 3.332 -4.622
H -3.779 3.116 -4.167
H -1.578 4.438 -2.527
H -2.867 5.261 -3.361
H -3.198 5.120 -0.923
H -4.539 4.428 -1.843
H -3.839 3.042 -0.000
H -1.348 3.382 -0.432
H -1.826 1.900 1.380
H -2.843 0.880 0.351

COc1nnc(N(N)/C=C/C[C@H]2C[C@H]3CCCCN[C@@H]3C2)o1, C15H25N5O2:

Frequencies (harmonic, cm-1): 10, 25, 28, 40, 55, 78, 97, 108, 120, 148, 165, 174, 196, 205, 219, 228, 245, 290, 296, 311, 329, 349, 355, 374, 379, 420, 437, 445, 460, 520, 537, 581, 619, 654, 688, 718, 741, 760, 781, 782, 810, 814, 826, 879, 898, 910, 935, 948, 964, 968, 976, 979, 1004, 1016, 1033, 1043, 1063, 1072, 1079, 1086, 1094, 1108, 1119, 1130, 1139, 1153, 1184, 1191, 1192, 1193, 1222, 1231, 1250, 1255, 1272, 1281, 1292, 1307, 1311, 1318, 1333, 1341, 1346, 1357, 1358, 1365, 1370, 1373, 1381, 1385, 1392, 1397, 1408, 1426, 1464, 1478, 1485, 1486, 1491, 1492, 1495, 1496, 1500, 1505, 1511, 1511, 1621, 1690, 1720, 1747, 2925, 2927, 3003, 3010, 3017, 3019, 3028, 3030, 3035, 3037, 3056, 3056, 3065, 3068, 3076, 3081, 3083, 3091, 3148, 3186, 3190, 3212, 3462, 3516, 3542
Zero-point energy: 1072 kJ/mol
Entropy at 298.15 K (vibrations below 60 cm^-1 counted as 60): 640.6 J/(mol K)
Rotational constants (GHz): 0.635, 0.083, 0.081

47
COc1nnc(N(N)/C=C/C[C@H]2C[C@H]3CCCCN[C@@H]3C2)o1 C15H25N5O2
C -3.736 0.892 7.187
O -2.907 0.513 6.079
C -2.538 1.536 5.339
N -2.812 2.783 5.445
N -2.128 3.407 4.368
C -1.531 2.445 3.746
N -0.772 2.539 2.623
N -0.546 3.832 2.129
C 0.056 1.495 2.182
C 1.002 1.617 1.252
C 1.816 0.456 0.773
C 1.599 0.163 -0.707
C 2.435 -0.991 -1.253
C 1.776 -1.289 -2.597
C 2.202 -2.602 -3.240
C 1.289 -3.080 -4.376
C 0.627 -1.977 -5.207
C -0.642 -1.406 -4.580
N -0.403 -0.512 -3.453
C 0.267 -1.143 -2.319
C 0.167 -0.265 -1.055
O -1.732 1.215 4.292
H -3.199 1.583 7.831
H -4.645 1.367 6.825
H -3.961 -0.031 7.707
H -1.442 4.206 1.840
H -0.234 4.413 2.902
H -0.159 0.551 2.662
H 1.169 2.585 0.796
H 1.569 -0.438 1.354
H 2.879 0.660 0.938
H 1.844 1.062 -1.280
H 3.497 -0.756 -1.339
H 2.338 -1.858 -0.590
H 2.022 -0.467 -3.275
H 3.221 -2.483 -3.614
H 2.248 -3.382 -2.474
H 1.866 -3.732 -5.035
H 0.492 -3.705 -3.964
H 0.338 -2.403 -6.170
H 1.329 -1.167 -5.420
H -1.184 -0.831 -5.333
H -1.281 -2.258 -4.296
H -1.295 -0.149 -3.142
H -0.162 -2.137 -2.113
H -0.247 -0.844 -0.225
H -0.493 0.588 -1.212

Cc1cscc1C#N, C6H5NS:

Frequencies (harmonic, cm-1): 104, 133, 152, 231, 311, 437, 481, 504, 528, 593, 661, 736, 765, 818, 876, 893, 1020, 1066, 1118, 1202, 1209, 1404, 1425, 1486, 1491, 1497, 1590, 2280, 3046, 3113, 3140, 3247, 3259
Zero-point energy: 244 kJ/mol
Entropy at 298.15 K (vibrations below 60 cm^-1 counted as 60): 360.4 J/(mol K)
Rotational constants (GHz): 3.142, 1.439, 0.993

13
Cc1cscc1C#N C6H5NS
C 0.684 -1.353 0.862
C 0.454 -0.037 0.191
C 1.360 0.979 0.093
S 0.740 2.338 -0.747
C -0.762 1.581 -0.992
C -0.778 0.324 -0.443
C -1.908 -0.545 -0.497
N -2.809 -1.273 -0.525
H 0.556 -2.174 0.156
H 1.688 -1.405 1.275
H -0.031 -1.505 1.669
H 2.367 0.993 0.474
H -1.560 2.077 -1.516

CC(C)c1cccc(C(=O)OCC(N)=O)c1, C12H15NO3:

Frequencies (harmonic, cm-1): 24, 30, 38, 50, 101, 128, 163, 164, 220, 234, 239, 268, 290, 296, 321, 363, 399, 430, 439, 463, 518, 545, 574, 576, 634, 676, 709, 718, 773, 782, 832, 849, 897, 928, 931, 937, 953, 975, 1005, 1016, 1018, 1029, 1070, 1120, 1137, 1142, 1152, 1181, 1190, 1237, 1293, 1308, 1319, 1344, 1352, 1371, 1388, 1403, 1417, 1423, 1477, 1484, 1493, 1498, 1510, 1514, 1525, 1624, 1633, 1656, 1756, 1773, 3032, 3035, 3040, 3083, 3106, 3112, 3117, 3119, 3176, 3181, 3191, 3199, 3225, 3568, 3717
Zero-point energy: 671 kJ/mol
Entropy at 298.15 K (vibrations below 60 cm^-1 counted as 60): 528.7 J/(mol K)
Rotational constants (GHz): 1.390, 0.216, 0.203

31
CC(C)c1cccc(C(=O)OCC(N)=O)c1 C12H15NO3
C 2.862 -2.753 -1.283
C 1.537 -2.097 -1.666
C 1.467 -1.853 -3.173
C 1.307 -0.817 -0.896
C 2.211 0.247 -0.976
C 1.996 1.425 -0.272
C 0.870 1.568 0.530
C -0.038 0.516 0.616
C -1.260 0.601 1.450
O -2.086 -0.282 1.540
O -1.362 1.770 2.097
C -2.463 1.914 3.006
C -3.730 2.435 2.338
N -4.192 1.690 1.308
O -4.267 3.450 2.737
C 0.182 -0.664 -0.095
H 3.704 -2.117 -1.557
H 2.914 -2.940 -0.212
H 2.980 -3.703 -1.805
H 0.730 -2.781 -1.395
H 2.257 -1.172 -3.490
H 0.511 -1.415 -3.456
H 1.593 -2.789 -3.717
H 3.094 0.154 -1.593
H 2.708 2.235 -0.348
H 0.694 2.479 1.081
H -2.661 0.959 3.491
H -2.149 2.658 3.729
H -3.808 0.778 1.133
H -5.058 1.969 0.884
H -0.542 -1.463 -0.007

Cc1nc(Br)c([Si](C)(C)C/C=N/O)o1, C8H13BrN2O2Si:

Frequencies (harmonic, cm-1): 9, 21, 59, 75, 79, 88, 126, 138, 149, 161, 167, 179, 187, 208, 230, 245, 321, 327, 364, 378, 382, 413, 458, 563, 647, 663, 693, 704, 714, 721, 727, 777, 821, 854, 867, 953, 964, 975, 1014, 1051, 1061, 1071, 1147, 1184, 1203, 1226, 1285, 1292, 1298, 1316, 1418, 1423, 1451, 1457, 1459, 1465, 1470, 1488, 1491, 1550, 1618, 1696, 3030, 3034, 3038, 3060, 3096, 3114, 3114, 3119, 3120, 3125, 3129, 3173, 3848
Zero-point energy: 536 kJ/mol
Entropy at 298.15 K (vibrations below 60 cm^-1 counted as 60): 572.6 J/(mol K)
Rotational constants (GHz): 0.475, 0.324, 0.281

27
Cc1nc(Br)c([Si](C)(C)C/C=N/O)o1 C8H13BrN2O2Si
C -3.421 -1.882 1.431
C -2.682 -0.927 0.574
N -3.072 -0.383 -0.536
C -2.002 0.408 -0.894
Br -2.029 1.434 -2.449
C -0.987 0.329 0.004
Si 0.717 1.086 0.158
C 1.520 0.328 1.651
C 0.564 2.936 0.288
C 1.677 0.646 -1.400
C 1.726 -0.823 -1.628
N 2.794 -1.472 -1.376
O 2.597 -2.847 -1.609
O -1.446 -0.557 0.971
H -3.568 -1.464 2.425
H -4.386 -2.086 0.979
H -2.863 -2.810 1.532
H 2.524 0.730 1.791
H 0.941 0.532 2.552
H 1.604 -0.753 1.538
H 0.014 3.340 -0.562
H 1.550 3.403 0.309
H 0.036 3.220 1.199
H 1.200 1.138 -2.251
H 2.691 1.036 -1.303
H 0.838 -1.349 -1.972
H 3.464 -3.212 -1.422

COC(=O)c1c(OC)cc2nc(O)ncc2c1F, C11H9FN2O4:

Frequencies (harmonic, cm-1): 34, 49, 83, 94, 116, 124, 157, 177, 194, 214, 241, 251, 281, 302, 313, 332, 361, 445, 453, 455, 491, 539, 554, 608, 621, 634, 694, 707, 736, 776, 810, 820, 841, 860, 904, 975, 988, 1004, 1034, 1131, 1147, 1182, 1185, 1203, 1207, 1225, 1238, 1290, 1294, 1337, 1386, 1411, 1428, 1455, 1477, 1496, 1497, 1507, 1507, 1512, 1515, 1539, 1624, 1658, 1690, 1798, 3036, 3068, 3111, 3152, 3173, 3185, 3189, 3241, 3800
Zero-point energy: 515 kJ/mol
Entropy at 298.15 K (vibrations below 60 cm^-1 counted as 60): 527.0 J/(mol K)
Rotational constants (GHz): 0.779, 0.273, 0.209

27
COC(=O)c1c(OC)cc2nc(O)ncc2c1F C11H9FN2O4
C 2.811 0.134 -3.526
O 2.210 0.134 -2.224
C 0.878 0.012 -2.238
O 0.218 -0.120 -3.233
C 0.313 0.077 -0.857
C -0.454 -1.011 -0.338
O -0.506 -2.079 -1.151
C -1.276 -3.189 -0.713
C -1.049 -0.943 0.900
C -0.903 0.226 1.677
N -1.500 0.291 2.895
C -1.325 1.404 3.556
O -1.912 1.484 4.754
N -0.621 2.506 3.189
C -0.042 2.445 2.012
C -0.144 1.311 1.188
C 0.450 1.190 -0.085
F 1.142 2.238 -0.544
H 3.872 0.270 -3.355
H 2.617 -0.810 -4.028
H 2.407 0.947 -4.123
H -1.212 -3.921 -1.510
H -0.867 -3.605 0.208
H -2.315 -2.900 -0.558
H -1.627 -1.753 1.312
H -1.691 2.354 5.104
H 0.525 3.309 1.690